Electron affinities of radicals (calculated, isolated molecules, 298.15 K, machine-learned potential, ±0.02 eV)

radical: anion | electron affinity (eV)
[NH]C1COC(C2CC2)C1: [NH-]C1COC(C2CC2)C1 | 1.078
N[C](F)C(=O)OCO: N[C-](F)C(=O)OCO | 1.529
O=C(O)[CH]OCOCCC(=O)O: O=C(O)[CH-]OCOCCC(=O)O | 1.771
CCNC(=O)[CH]OP(=O)(OC)OC: CCNC(=O)[CH-]OP(=O)(OC)OC | 1.795
CN(C)C1=C[N]c2cc(N(C)C)ccc21: CN(C)c1ccc2c(N(C)C)c[n-]c2c1 | 1.796
CC(=O)[CH]OC(=O)C[Si](C)(C)C: CC(=O)[CH-]OC(=O)C[Si](C)(C)C | 1.990
[CH2]C(=O)COC(=O)C[Si](C)(C)C: [CH2-]C(=O)COC(=O)C[Si](C)(C)C | 2.313
O=C(O)[C](N[N+](=O)[O-])Oc1ccccc1: O=C(O)[C-](N[N+](=O)[O-])Oc1ccccc1 | 2.551
CC(=O)COC(=O)[CH][Si](C)(C)C: CC(=O)COC(=O)[CH-][Si](C)(C)C | 2.559
O=C(O)[CH]COCOCC(=O)O: O=C(O)[CH-]COCOCC(=O)O | 2.656
NC(=O)Nc1ccc(F)c2ncc(C=N[O])nc12: NC(=O)Nc1ccc(F)c2ncc(C=N[O-])nc12 | 2.770
N#C[CH]C#Cc1ccc(C#N)cc1: N#C[CH-]C#Cc1ccc(C#N)cc1 | 2.791
[CH2]S(=O)(=O)C(=O)CC(=O)c1ccco1: [CH2-]S(=O)(=O)C(=O)CC(=O)c1ccco1 | 2.793
NC(=O)[N]c1ccc(F)c2ncc(C=NO)nc12: NC(=O)[N-]c1ccc(F)c2ncc(C=NO)nc12 | 3.136
CC[N]C(=O)COP(=O)(OC)OC: CC[N-]C(=O)COP(=O)(OC)OC | 3.151
[NH]C(=O)Nc1ccc(F)c2ncc(C=NO)nc12: [NH-]C(=O)Nc1ccc(F)c2ncc(C=NO)nc12 | 3.218
CS(=O)(=O)C(=O)[CH]C(=O)c1ccco1: CS(=O)(=O)C(=O)[CH-]C(=O)c1ccco1 | 3.677
[O]C(=O)CCOCOCC(=O)O: O=C([O-])CCOCOCC(=O)O | 4.132
[O]C(=O)COCOCCC(=O)O: O=C([O-])COCOCCC(=O)O | 4.356